# Calculated tautomeric equilibria (isolated molecules, 298.15 K, machine-learned potential, ±0.02 eV)

{"tautomer_a": "CC(=O)NCC(=O)N(C)CCO", "tautomer_b": "C=C(O)NCC(=O)N(C)CCO", "delta_h_a_to_b_ev": 1.229, "delta_g_a_to_b_ev": 1.207}
{"tautomer_a": "CC(=O)NCC(=O)N(C)CCO", "tautomer_b": "CC(O)=NC=C(O)N(C)CCO", "delta_h_a_to_b_ev": 1.403, "delta_g_a_to_b_ev": 1.390}
{"tautomer_a": "CC(=O)NCC(=O)N(C)CCO", "tautomer_b": "CC(=O)NC=C(O)N(C)CCO", "delta_h_a_to_b_ev": 0.914, "delta_g_a_to_b_ev": 0.927}
{"tautomer_a": "CC(=O)NCC(=O)N(C)CCO", "tautomer_b": "CC(O)=NCC(=O)N(C)CCO", "delta_h_a_to_b_ev": 0.461, "delta_g_a_to_b_ev": 0.514}
{"tautomer_a": "CSC1CC([N+](=O)[O-])CCC1=O", "tautomer_b": "CSC1CC(=[N+]([O-])O)CCC1=O", "delta_h_a_to_b_ev": 0.537, "delta_g_a_to_b_ev": 0.539}
{"tautomer_a": "CSC1CC([N+](=O)[O-])CCC1=O", "tautomer_b": "CSC1=C(O)CCC(=[N+]([O-])O)C1", "delta_h_a_to_b_ev": 0.667, "delta_g_a_to_b_ev": 0.665}
{"tautomer_a": "CSC1CC([N+](=O)[O-])CCC1=O", "tautomer_b": "CSC1CC(=[N+]([O-])O)CC=C1O", "delta_h_a_to_b_ev": 0.837, "delta_g_a_to_b_ev": 0.850}
{"tautomer_a": "CSC1CC([N+](=O)[O-])CCC1=O", "tautomer_b": "CSC1CC([N+](=O)[O-])CC=C1O", "delta_h_a_to_b_ev": 0.327, "delta_g_a_to_b_ev": 0.344}
{"tautomer_a": "O=C(NC(C1CC1)[N+](=O)[O-])c1ccccc1", "tautomer_b": "[O-][N+](O)=C(N=C(O)c1ccccc1)C1CC1", "delta_h_a_to_b_ev": 0.928, "delta_g_a_to_b_ev": 0.954}
{"tautomer_a": "O=C(NC(C1CC1)[N+](=O)[O-])c1ccccc1", "tautomer_b": "O=[N+]([O-])C(N=C(O)c1ccccc1)C1CC1", "delta_h_a_to_b_ev": 0.502, "delta_g_a_to_b_ev": 0.546}
{"tautomer_a": "O=C(NC(C1CC1)[N+](=O)[O-])c1ccccc1", "tautomer_b": "O=C(NC(C1CC1)=[N+]([O-])O)c1ccccc1", "delta_h_a_to_b_ev": 0.557, "delta_g_a_to_b_ev": 0.560}
{"tautomer_a": "CN(C)CNC(=O)NCCN", "tautomer_b": "CN(C)CNC(O)=NCCN", "delta_h_a_to_b_ev": 0.700, "delta_g_a_to_b_ev": 0.730}
{"tautomer_a": "CN(C)CNC(=O)NCCN", "tautomer_b": "CN(C)CN=C(O)NCCN", "delta_h_a_to_b_ev": 0.546, "delta_g_a_to_b_ev": 0.573}
{"tautomer_a": "O=C(NCS)c1cccc(S)c1", "tautomer_b": "O=C(NCS)C1=CC=CC(=S)C1", "delta_h_a_to_b_ev": 1.073, "delta_g_a_to_b_ev": 1.070}
{"tautomer_a": "O=C(NCS)c1cccc(S)c1", "tautomer_b": "OC(=NCS)C1=CC=CC(=S)C1", "delta_h_a_to_b_ev": 1.557, "delta_g_a_to_b_ev": 1.561}
{"tautomer_a": "O=C(NCS)c1cccc(S)c1", "tautomer_b": "OC(=NCS)c1cccc(S)c1", "delta_h_a_to_b_ev": 0.550, "delta_g_a_to_b_ev": 0.555}
{"tautomer_a": "O=[N+]([O-])c1ncc(S)cn1", "tautomer_b": "O=[N+]([O-])C1=NCC(=S)C=N1", "delta_h_a_to_b_ev": 1.160, "delta_g_a_to_b_ev": 1.160}